**Computed isomers (isolated molecules, 298.15 K, ±0.8 kJ/mol)**

C8H13NO:

{"isomer": "NC(=O)C/C=C/CC1CC1", "relative_enthalpy_kj_per_mol": 0}
{"isomer": "NC(=O)C/C=C\\CC1CC1", "relative_enthalpy_kj_per_mol": 4}

C14H21FNO3P:

{"isomer": "CC/C(=N/O)c1c(OCCP(C)C)ccc(OC)c1F", "relative_enthalpy_kj_per_mol": 0}
{"isomer": "CC/C(=N\\O)c1c(OCCP(C)C)ccc(OC)c1F", "relative_enthalpy_kj_per_mol": 2}

C5H8O2:

{"isomer": "C[C@@H](O)/C=C/C=O", "relative_enthalpy_kj_per_mol": 0}
{"isomer": "C[C@@H](O)/C=C\\C=O", "relative_enthalpy_kj_per_mol": 8}